Reaction energies (computed, gas phase, 298.15 K, machine-learned potential, ±3 kJ/mol)

reaction	reaction enthalpy (kJ/mol)
N#Cc1cccc(NCOC(=O)CCl)c1 + Cl (hydrogen chloride) -> CC(=O)OCNc1cccc(C#N)c1 + ClCl (chlorine)	84
CC(=O)OCNc1cc(C#N)cc([N+](=O)[O-])c1 + O (water) -> CC(=O)OCNc1cccc(C#N)c1 + O[N+](=O)[O-] (nitric acid)	118
CC(=O)O (acetic acid) + N#Cc1cccc(NCO)c1 -> CC(=O)OCNc1cccc(C#N)c1 + O (water)	-21
CC(=O)OCNc1cc(C#N)ccc1Cl + Cl (hydrogen chloride) -> CC(=O)OCNc1cccc(C#N)c1 + ClCl (chlorine)	123
CN(C)C=COC(Cl)C(F)(F)F + Cl (hydrogen chloride) -> CN(C)C=COCC(F)(F)F + ClCl (chlorine)	119
CN(C)C(Cl)COCC(F)(F)F -> CN(C)C=COCC(F)(F)F + Cl (hydrogen chloride)	70
CN(C=COCC(F)(F)F)CCl + Cl (hydrogen chloride) -> CN(C)C=COCC(F)(F)F + ClCl (chlorine)	140
CN(C)C(Br)C(Br)OCC(F)(F)F -> CN(C)C=COCC(F)(F)F + BrBr (bromine)	134